Electron affinities of radicals (computed, isolated molecules, 298.15 K, ±0.5 kcal/mol)

radical	anion	electron affinity (kcal/mol)
C#CC1CO[C](C(C)=O)C1	C#CC1CO[C-](C(C)=O)C1	28.7
C#CC1COC(C([CH2])=O)C1	C#CC1COC(C([CH2-])=O)C1	49.7
[C]#CC1COC(C(C)C)C1	[C-]#CC1COC(C(C)C)C1	71.5
[C]#CC1COC(C(C)=O)C1	[C-]#CC1COC(C(C)=O)C1	76.9
[C]#CC1COC(C(F)(F)F)C1	[C-]#CC1COC(C(F)(F)F)C1	77.0